Isomers (computed, isolated molecules, 298.15 K)

**C12H24N2OS (±0.3 kcal/mol)**

isomer: enthalpy above the lowest of these (kcal/mol)
- NN[C@H]1CC[C@H]2CCC[C@@H](CO)[C@H]2CSC1: 1.8
- NN[C@H]1CC[C@@H]2CCC[C@H](CO)[C@H]2CSC1: 1.6
- NN[C@H]1CC[C@H]2CCC[C@H](CO)[C@H]2CSC1: 0.0
- NN[C@H]1CC[C@H]2CCC[C@@H](CO)[C@@H]2CSC1: 1.6

**C12H23BO4S (±0.3 kcal/mol)**

- CO[C@]1(B(O)O)[C@H]2CCCC[C@H]2C[C@@](C)(O)[C@H]1S: 7.9
- CO[C@]1(B(O)O)[C@H]2CCCC[C@@H]2C[C@@](C)(O)[C@H]1S: 0.0
- CO[C@]1(B(O)O)[C@H]2CCCC[C@H]2C[C@](C)(O)[C@H]1S: 12.5
- CO[C@]1(B(O)O)[C@H](S)[C@@](C)(O)C[C@H]2CCCC[C@H]21: 12.2

**C7H8N4O4S (±0.3 kcal/mol)**

- O=C(O[C@H]1CCC[C@@H]1[N+](=O)[O-])c1nnsn1: 0.0
- O=C(O[C@H]1CCC[C@H]1[N+](=O)[O-])c1nnsn1: 0.0

**C8H13NO2 (±0.2 kcal/mol)**

- C=CCC/C(=N/CC=O)OC: 3.3
- C=CCC/C(=N\CC=O)OC: 0.0

**C7H4N2O (±0.2 kcal/mol)**

- C=C/C=C(/C#N)C(=O)C#N: 4.0
- C=C/C=C(\C#N)C(=O)C#N: 0.0

**C11H19N (±0.2 kcal/mol)**

- C1CC[C@H]2N[C@H]2[C@@H]2CCC[C@@H]2C1: 0.9
- C1CC[C@H]2N[C@H]2[C@H]2CCC[C@H]2C1: 6.8
- C1CC[C@H]2N[C@H]2[C@H]2CCC[C@@H]2C1: 5.0
- C1CC[C@H]2N[C@H]2[C@@H]2CCC[C@H]2C1: 0.0

**C13H21N5OS (±0.9 kcal/mol)**

- C1CCC(C[C@H](Cc2nnno2)/N=N/[C@H]2CCCS2)C1: 79.5
- C[C@H](c1cnncn1)[C@H]1C[C@H]2SCNC[C@H]2OC[C@H]1N: 53.4
- CC(=O)N[C@H]1CCCC[C@H]2CS[C@@H](Cn3cnnn3)[C@@H]21: 21.3
- CC[C@]1(SC)C[C@H](C(=O)N(C)c2ncnc(C)n2)CN1: 0.0
- C=CON[C@]1(CC)CCC[C@H](CSc2cnncn2)N1: 91.7

**C4H6FNO2 (±0.4 kcal/mol)**

- N[C@H]1C[C@H](F)OC1=O: 0.0
- NCC(=O)CC(=O)F: 5.2